Conformers of CC(C)[C@@]1(S)NC[C@@H](OC(=O)c2coc(C#N)n2)S1 (computed, isolated molecules, atoms numbered as in the SMILES, hydrogens last, ±0.004 eV):

| conformer | shape | ΔE (eV) |
| --- | --- | --- |
| 1 | C1-C2-C4-S5 178°; C2-C4-S5-H27 66°; C7-C8-O9-C10 -172°; C8-O9-C10-O11 6°; O9-C10-C12-C13 -178° | 0.000 |
| 2 | C1-C2-C4-S5 62°; C2-C4-S5-H27 65°; C7-C8-O9-C10 -172°; C8-O9-C10-O11 1°; O9-C10-C12-C13 1° | 0.030 |
| 3 | C1-C2-C4-S5 -65°; C2-C4-S5-H27 65°; C7-C8-O9-C10 -83°; C8-O9-C10-O11 3°; O9-C10-C12-C13 6° | 0.050 |
| 4 | C1-C2-C4-S5 -174°; C2-C4-S5-H27 60°; C7-C8-O9-C10 -83°; C8-O9-C10-O11 2°; O9-C10-C12-C13 5° | 0.064 |
| 5 | C1-C2-C4-S5 66°; C2-C4-S5-H27 -89°; C7-C8-O9-C10 -86°; C8-O9-C10-O11 0°; O9-C10-C12-C13 179° | 0.077 |